## Electron affinities of radicals, computed (gas phase, 298.15 K, machine-learned potential, ±2 kJ/mol)

radical: anion, electron affinity (kJ/mol)
- O=C(S)[C]1CCCCC1: O=C(S)[C-]1CCCCC1, 184
- O=C([S])C1CCCCC1: O=C([S-])C1CCCCC1, 279
- O=C([S])c1ncno1: O=C([S-])c1ncno1, 336